**Bond lengths and angles, calculated (isolated molecules, atoms numbered as in the SMILES, hydrogens last)**

**C=C[C@@H](O/C=C\c1ccc(Cl)cc1)[C@H]1CO1**

bond: length (Å)
C1=C2: 1.330
C2-C3: 1.497
C3-O4: 1.420
O4-C5: 1.362
C5=C6: 1.339
C6-C7: 1.461
C7:C8: 1.401
C8:C9: 1.387
C9:C10: 1.388
C10-Cl11: 1.732
C10:C12: 1.388
C12:C13: 1.388
C3-C14: 1.506
C14-C15: 1.460
C15-O16: 1.430
C13:C7: 1.402
O16-C14: 1.429

angle: value (degrees)
C1-C2-C3: 125.0
C2-C3-O4: 108.9
C2-C3-C14: 110.5
O4-C3-C14: 110.6
C3-O4-C5: 114.9
O4-C5-C6: 123.3
C5-C6-C7: 129.4
C6-C7-C8: 118.1
C6-C7-C13: 124.1
C8-C7-C13: 117.8
C7-C8-C9: 121.7
C8-C9-C10: 119.0
C9-C10-Cl11: 119.6
C9-C10-C12: 120.8

**O=S(=O)(c1ccc(Br)cc1)[C@@H]1NCC[C@@H]2CCC[C@@H]21**

bond: length (Å)
O1=S2: 1.435
S2=O3: 1.437
S2-C4: 1.763
C4:C5: 1.390
C5:C6: 1.389
C6:C7: 1.390
C7-Br8: 1.886
C7:C9: 1.390
C9:C10: 1.389
S2-C11: 1.795
C11-N12: 1.447
N12-C13: 1.464
C13-C14: 1.524
C14-C15: 1.528
C15-C16: 1.527
C16-C17: 1.542
C17-C18: 1.547
C18-C19: 1.538
C10:C4: 1.391
C19-C11: 1.530
C19-C15: 1.538

angle: value (degrees)
O1-S2-O3: 120.7
O1-S2-C4: 108.1
O1-S2-C11: 107.4
O3-S2-C4: 108.1
O3-S2-C11: 107.7
C4-S2-C11: 103.8
S2-C4-C5: 119.6
S2-C4-C10: 119.0
C5-C4-C10: 121.4
C4-C5-C6: 119.3
C5-C6-C7: 119.1
C6-C7-Br8: 119.1
C6-C7-C9: 121.8
Br8-C7-C9: 119.1

**O=S(=O)(c1ccc(Br)cc1)[C@@H]1NCC[C@@H]2CCC[C@H]21**

bond: length (Å)
O1=S2: 1.437
S2=O3: 1.434
S2-C4: 1.763
C4:C5: 1.391
C5:C6: 1.389
C6:C7: 1.390
C7-Br8: 1.886
C7:C9: 1.390
C9:C10: 1.389
S2-C11: 1.794
C11-N12: 1.454
N12-C13: 1.465
C13-C14: 1.530
C14-C15: 1.515
C15-C16: 1.524
C16-C17: 1.548
C17-C18: 1.549
C18-C19: 1.527
C10:C4: 1.390
C19-C11: 1.523
C19-C15: 1.532

angle: value (degrees)
O1-S2-O3: 120.6
O1-S2-C4: 108.3
O1-S2-C11: 106.9
O3-S2-C4: 107.9
O3-S2-C11: 108.1
C4-S2-C11: 103.9
S2-C4-C5: 118.7
S2-C4-C10: 119.9
C5-C4-C10: 121.3
C4-C5-C6: 119.5
C5-C6-C7: 118.9
C6-C7-Br8: 119.1
C6-C7-C9: 121.8
Br8-C7-C9: 119.1

**O=S(=O)(c1ccc(Br)cc1)[C@@H]1NCC[C@H]2CCC[C@H]21**

bond: length (Å)
O1=S2: 1.439
S2=O3: 1.439
S2-C4: 1.766
C4:C5: 1.392
C5:C6: 1.389
C6:C7: 1.391
C7-Br8: 1.885
C7:C9: 1.390
C9:C10: 1.390
S2-C11: 1.832
C11-N12: 1.434
N12-C13: 1.467
C13-C14: 1.517
C14-C15: 1.527
C15-C16: 1.528
C16-C17: 1.541
C17-C18: 1.546
C18-C19: 1.540
C10:C4: 1.391
C19-C11: 1.521
C19-C15: 1.536

angle: value (degrees)
O1-S2-O3: 120.1
O1-S2-C4: 107.7
O1-S2-C11: 110.6
O3-S2-C4: 107.9
O3-S2-C11: 105.5
C4-S2-C11: 103.8
S2-C4-C5: 119.5
S2-C4-C10: 119.3
C5-C4-C10: 121.2
C4-C5-C6: 119.5
C5-C6-C7: 119.0
C6-C7-Br8: 119.1
C6-C7-C9: 121.8
Br8-C7-C9: 119.1

**COCCOc1cc(O)cc(P(C)C)n1**

bond: length (Å)
C1-O2: 1.408
O2-C3: 1.408
C3-C4: 1.507
C4-O5: 1.428
O5-C6: 1.346
C6:C7: 1.403
C7:C8: 1.377
C8-O9: 1.354
C8:C10: 1.402
C10:C11: 1.379
C11-P12: 1.842
P12-C13: 1.837
P12-C14: 1.837
C11:N15: 1.353
N15:C6: 1.317

angle: value (degrees)
C1-O2-C3: 111.3
O2-C3-C4: 109.0
C3-C4-O5: 112.5
C4-O5-C6: 117.3
O5-C6-C7: 115.3
O5-C6-N15: 120.2
C7-C6-N15: 124.5
C6-C7-C8: 117.4
C7-C8-O9: 123.2
C7-C8-C10: 119.4
O9-C8-C10: 117.4
C8-C10-C11: 118.3
C10-C11-P12: 118.8
C10-C11-N15: 123.1

**COC(=O)CNC(=O)Cc1ccc(OC)cc1**

bond: length (Å)
C1-O2: 1.434
O2-C3: 1.334
C3=O4: 1.205
C3-C5: 1.505
C5-N6: 1.435
N6-C7: 1.351
C7=O8: 1.221
C7-C9: 1.524
C9-C10: 1.502
C10:C11: 1.399
C11:C12: 1.383
C12:C13: 1.397
C13-O14: 1.359
O14-C15: 1.414
C13:C16: 1.391
C16:C17: 1.395
C17:C10: 1.389

angle: value (degrees)
C1-O2-C3: 114.6
O2-C3-O4: 124.3
O2-C3-C5: 110.9
O4-C3-C5: 124.8
C3-C5-N6: 109.2
C5-N6-C7: 120.3
N6-C7-O8: 122.1
N6-C7-C9: 116.6
O8-C7-C9: 121.3
C7-C9-C10: 116.2
C9-C10-C11: 120.7
C9-C10-C17: 121.3
C11-C10-C17: 117.9
C10-C11-C12: 121.3